Geometry and vibrations, computed (isolated molecules, Å, at the energy minimum)

C[Si](C)(C)[C@H]1COO1, C5H12O2Si:

20
C[Si](C)(C)[C@H]1COO1
C -0.620 -1.306 -1.248
Si -0.475 0.235 -0.211
C -0.587 1.761 -1.273
C -1.757 0.257 1.146
C 1.230 0.249 0.609
C 1.863 -1.009 1.172
O 3.078 -0.703 0.450
O 2.310 0.278 -0.381
H -0.610 -2.210 -0.637
H 0.209 -1.368 -1.955
H -1.550 -1.302 -1.817
H -1.528 1.788 -1.823
H -0.527 2.667 -0.668
H 0.228 1.787 -1.997
H -2.764 0.285 0.726
H -1.687 -0.633 1.773
H -1.641 1.131 1.788
H 1.364 1.092 1.296
H 2.034 -1.058 2.245
H 1.431 -1.942 0.806

Vibrational wavenumbers, cm⁻¹: 40, 86, 114, 144, 156, 161, 172, 194, 206, 214, 310, 348, 553, 644, 680, 706, 709, 762, 763, 810, 825, 866, 868, 881, 925, 991, 1029, 1105, 1176, 1267, 1289, 1291, 1294, 1300, 1360, 1458, 1461, 1461, 1470, 1471, 1478, 1527, 3009, 3028, 3030, 3030, 3042, 3110, 3113, 3113, 3115, 3117, 3119, 3119
Zero-point energy: 427.7 kJ/mol
Entropy at 298.15 K (vibrations below 60 cm^-1 counted as 60): 435.2 J/(mol K)
Rotational constants (GHz): 2.546, 1.129, 1.054

C=CCc1cc(O)no1, C6H7NO2:

16
C=CCc1cc(O)no1
C -0.065 -1.216 -2.010
C 1.116 -1.291 -1.403
C 1.461 -0.660 -0.080
C 0.328 0.051 0.564
C -0.040 1.355 0.617
C -1.249 1.313 1.357
O -1.998 2.380 1.671
N -1.585 0.105 1.719
O -0.570 -0.713 1.211
H -0.227 -1.696 -2.963
H -0.899 -0.682 -1.572
H 1.923 -1.842 -1.873
H 2.279 0.049 -0.217
H 1.826 -1.429 0.603
H 0.455 2.211 0.200
H -2.754 2.065 2.177

Vibrational wavenumbers, cm⁻¹: 44, 94, 120, 240, 280, 381, 433, 440, 492, 555, 615, 694, 728, 776, 805, 924, 926, 944, 980, 1005, 1017, 1046, 1082, 1159, 1195, 1240, 1326, 1337, 1373, 1455, 1474, 1551, 1561, 1672, 1696, 3047, 3089, 3150, 3164, 3244, 3291, 3802
Zero-point energy: 325.7 kJ/mol
Entropy at 298.15 K (vibrations below 60 cm^-1 counted as 60): 377.0 J/(mol K)
Rotational constants (GHz): 4.070, 0.981, 0.975

OCN1CCO[C@H](C(F)(F)F)C1, C6H10F3NO2:

22
OCN1CCO[C@H](C(F)(F)F)C1
O -0.632 -2.217 -2.463
C 0.105 -1.969 -1.297
N -0.285 -0.716 -0.687
C 0.109 0.427 -1.504
C -0.384 1.696 -0.850
O 0.136 1.824 0.467
C -0.222 0.716 1.252
C 0.355 0.955 2.632
F 0.017 -0.056 3.446
F -0.111 2.079 3.171
F 1.686 1.032 2.620
C 0.283 -0.583 0.647
H -1.560 -2.199 -2.218
H -0.037 -2.756 -0.551
H 1.156 -1.967 -1.610
H 1.204 0.472 -1.609
H -0.329 0.318 -2.494
H -1.479 1.694 -0.812
H -0.046 2.575 -1.393
H -1.311 0.661 1.367
H -0.036 -1.426 1.260
H 1.382 -0.559 0.625

Vibrational wavenumbers, cm⁻¹: 56, 79, 123, 130, 182, 250, 264, 296, 320, 348, 382, 411, 434, 498, 537, 570, 603, 615, 718, 836, 873, 917, 944, 1012, 1037, 1073, 1101, 1117, 1128, 1172, 1177, 1184, 1208, 1227, 1250, 1281, 1308, 1319, 1324, 1350, 1389, 1397, 1406, 1426, 1443, 1462, 1494, 1501, 1508, 1531, 2955, 2967, 2990, 3019, 3019, 3046, 3099, 3114, 3130, 3823
Zero-point energy: 456.8 kJ/mol
Entropy at 298.15 K (vibrations below 60 cm^-1 counted as 60): 434.0 J/(mol K)
Rotational constants (GHz): 1.882, 0.523, 0.454